Computed proton affinities (gas phase, 298.15 K, from a machine-learned potential, ±2 kJ/mol)

NC1C=CC=CC1=O

| ion formed | atom | proton affinity (kJ/mol) |
| --- | --- | --- |
| [NH3+]C1C=CC=CC1=O | N | 909 |
| NC1C=CC=CC1=[OH+] | O | 891 |

O=C(O)C1C=CC=CC1=O

| ion formed | atom | proton affinity (kJ/mol) |
| --- | --- | --- |
| O=C(O)C1C=CC=CC1=[OH+] | O | 874 |

O=C1C=CC=CC1C1CCC1

| ion formed | atom | proton affinity (kJ/mol) |
| --- | --- | --- |
| [OH+]=C1C=CC=CC1C1CCC1 | O | 894 |

O=C1C=CC=CC1CCO

| ion formed | atom | proton affinity (kJ/mol) |
| --- | --- | --- |
| OCCC1C=CC=CC1=[OH+] | O | 922 |

O=C1C=CC=CC1CO

| ion formed | atom | proton affinity (kJ/mol) |
| --- | --- | --- |
| OCC1C=CC=CC1=[OH+] | O | 898 |

O=C1C=CC=CC1OC(F)(F)F

| ion formed | atom | proton affinity (kJ/mol) |
| --- | --- | --- |
| [OH+]=C1C=CC=CC1OC(F)(F)F | O | 840 |

O=C1C=CC=CC1Oc1ccccc1

| ion formed | atom | proton affinity (kJ/mol) |
| --- | --- | --- |
| [OH+]=C1C=CC=CC1Oc1ccccc1 | O | 882 |
| O=C1C=CC=CC1[OH+]c1ccccc1 | O | 837 |

O=C1C=CC=CC1S

| ion formed | atom | proton affinity (kJ/mol) |
| --- | --- | --- |
| [OH+]=C1C=CC=CC1S | O | 868 |

O=C1C=CC=CC1[SiH3]

| ion formed | atom | proton affinity (kJ/mol) |
| --- | --- | --- |
| [OH+]=C1C=CC=CC1[SiH3] | O | 911 |

O=C1C=CC=CC1c1ccc(F)cc1

| ion formed | atom | proton affinity (kJ/mol) |
| --- | --- | --- |
| [OH+]=C1C=CC=CC1c1ccc(F)cc1 | O | 887 |

O=CC1C=CC=CC1=O

| ion formed | atom | proton affinity (kJ/mol) |
| --- | --- | --- |
| O=CC1C=CC=CC1=[OH+] | O | 869 |

C#CC1CC=CC(=O)C1

| ion formed | atom | proton affinity (kJ/mol) |
| --- | --- | --- |
| C#CC1CC=CC(=[OH+])C1 | O | 854 |